Acidities, computed (isolated molecules, 298.15 K, machine-learned potential, ±2 kJ/mol):

Sc1ccc2ccc(Br)nc2c1:

ion formed	atom	deprotonation enthalpy (kJ/mol)
[S-]c1ccc2ccc(Br)nc2c1	S	1377

O=C(Nc1ncn[nH]1)C1CCCCc2nn[nH]c21:

ion formed	atom	deprotonation enthalpy (kJ/mol)
O=C([N-]c1ncn[nH]1)C1CCCCc2nn[nH]c21	N	1342
O=C(Nc1ncn[nH]1)C1CCCCc2nn[n-]c21	N	1348
O=C(Nc1ncn[n-]1)C1CCCCc2nn[nH]c21	N	1365
O=C(Nc1ncn[nH]1)[C-]1CCCCc2nn[nH]c21	C	1381

CC(=O)CSC(=O)Cc1ccc(C)cc1:

ion formed	atom	deprotonation enthalpy (kJ/mol)
CC(=O)CSC(=O)[CH-]c1ccc(C)cc1	C	1411
CC(=O)[CH-]SC(=O)Cc1ccc(C)cc1	C	1457
[CH2-]C(=O)CSC(=O)Cc1ccc(C)cc1	C	1500

CSCOCCc1cc(C=NO)ccc1C:

ion formed	atom	deprotonation enthalpy (kJ/mol)
CSCOCCc1cc(C=N[O-])ccc1C	O	1481

CC(C)CC(O)C[N+](=O)[O-]:

ion formed	atom	deprotonation enthalpy (kJ/mol)
CC(C)CC(O)[CH-][N+](=O)[O-]	C	1449
CC(C)CC([O-])C[N+](=O)[O-]	O	1495

NNc1nccnc1S:

ion formed	atom	deprotonation enthalpy (kJ/mol)
NNc1nccnc1[S-]	S	1373
N[N-]c1nccnc1S	N	1433

CS(=O)(=O)c1cscc1Cl:

ion formed	atom	deprotonation enthalpy (kJ/mol)
[CH2-]S(=O)(=O)c1cscc1Cl	C	1503

C#Cc1ncnc2c1NC(C(C)=O)C(C=C)C2:

ion formed	atom	deprotonation enthalpy (kJ/mol)
C#Cc1ncnc2c1[N-]C(C(C)=O)C(C=C)C2	N	1444
C#Cc1ncnc2c1N[C-](C(C)=O)C(C=C)C2	C	1450
C#Cc1ncnc2c1NC(C([CH2-])=O)C(C=C)C2	C	1465
[C-]#Cc1ncnc2c1NC(C(C)=O)C(C=C)C2	C	1486

CNC(=O)c1cccc(O)c1:

ion formed	atom	deprotonation enthalpy (kJ/mol)
CNC(=O)c1cccc([O-])c1	O	1434
C[N-]C(=O)c1cccc(O)c1	N	1475

CC#CC(O)CCC(=O)O:

ion formed	atom	deprotonation enthalpy (kJ/mol)
CC#CC(O)CCC(=O)[O-]	O	1396
CC#CC(O)C[CH-]C(=O)O	C	1529

O=C(O)CC=C(C1CC1)[N+](=O)[O-]:

ion formed	atom	deprotonation enthalpy (kJ/mol)
O=C(O)[CH-]C=C(C1CC1)[N+](=O)[O-]	C	1366
O=C([O-])CC=C(C1CC1)[N+](=O)[O-]	O	1384

O=C(O)C(CCO)C(=O)O:

ion formed	atom	deprotonation enthalpy (kJ/mol)
O=C([O-])C(CCO)C(=O)O	O	1313
O=C(O)[C-](CCO)C(=O)O	C	1380